Geometry, calculated (isolated molecules, Å, at the energy minimum)

25
C8H15BO
H 0.511 2.258 -1.698
H 1.037 -0.575 -0.714
H 0.512 -0.783 2.139
H -0.602 -3.041 1.463
C 0.002 2.420 0.885
H -0.551 0.126 -0.774
H 1.802 1.217 0.863
C -1.008 -2.162 0.958
C -1.459 -2.468 -0.441
B -0.012 -0.947 1.076
H -1.879 -1.834 1.538
C 0.774 3.492 0.087
H 1.616 3.877 0.659
H -1.019 2.318 0.513
H -0.859 -4.505 -0.678
H -1.042 -3.607 -2.205
H 0.368 -3.342 -1.144
C 0.313 0.005 -0.112
C 1.221 2.372 -0.878
H 2.231 2.407 -1.282
O -2.360 -1.852 -0.970
H -0.019 2.494 1.971
H 0.211 4.327 -0.324
C -0.703 -3.547 -1.175
C 0.914 1.351 0.240

Structure: CC(=O)CBCC1CCC1

25
C10H12BFO
O -1.178 -0.293 -2.230
H 0.194 1.782 -1.873
H 1.601 -1.748 -1.988
H 1.289 -0.389 2.586
C -1.993 -0.939 2.097
H 1.926 1.762 1.570
H -3.288 0.154 0.797
C -1.267 0.917 0.795
H 2.189 -0.222 -0.182
C 0.027 0.783 1.304
F -2.971 -1.771 2.488
C 0.033 -0.304 -2.246
C 0.287 -0.259 2.200
C 0.830 0.902 -1.804
C -2.287 0.061 1.190
H 0.143 -2.359 -2.819
B 1.487 0.723 -0.382
C 0.811 -1.512 -2.700
H 1.289 -1.288 -3.655
H -1.482 1.694 0.074
H 1.679 1.019 -2.490
H 0.778 2.654 0.534
C 1.156 1.672 0.809
C -0.721 -1.120 2.613
H -0.534 -1.919 3.314

Structure: CC(=O)CBCc1ccc(F)cc1